Calculated positions (Å), relaxed molecules. Atoms in the order of the SMILES, hydrogens last

Positions:
C1 0.861 1.710 2.427
C2 0.331 1.211 1.124
C3 0.362 -0.075 0.752
C4 -0.140 -0.589 -0.500
C5 -0.175 -1.851 -1.015
C6 -0.794 -1.750 -2.300
C7 -1.087 -0.439 -2.469
O8 -0.698 0.286 -1.386
H9 1.647 2.451 2.271
H10 0.077 2.196 3.008
H11 1.272 0.897 3.022
H12 -0.099 1.937 0.445
H13 0.788 -0.820 1.414
H14 0.195 -2.737 -0.531
H15 -0.992 -2.542 -2.999
H16 -1.549 0.118 -3.263

Bonds of each atom but hydrogen, with their lengths:
C1: C2 1.493, H9 1.091, H10 1.090, H11 1.088
C2: C1 1.493, C3 1.339, H12 1.083
C3: C2 1.339, C4 1.444, H13 1.084
C4: C3 1.444, C5 1.363, O8 1.365
C5: C4 1.363, C6 1.430, H14 1.075
C6: C5 1.430, C7 1.354, H15 1.075
C7: C6 1.354, O8 1.360, H16 1.074
O8: C4 1.365, C7 1.360

Double bond: C2=C3
Aromatic bonds: C4:C5, C4:O8, C5:C6, C6:C7, C7:O8

C2=C3 E: C1 and C4 on opposite sides

SMILES: C/C=C/c1ccco1

---

Positions:
C1 -4.677 -1.642 -0.079
C2 -3.450 -1.226 -0.379
C3 -2.211 -1.672 0.332
O4 -2.553 -2.600 1.339
C5 -1.480 -0.471 0.928
C6 -0.164 -0.839 1.566
O7 0.166 -1.990 1.763
C8 0.767 0.307 1.922
C9 1.484 0.769 0.677
C10 1.242 2.029 0.132
C11 1.886 2.438 -1.028
C12 2.771 1.562 -1.633
N13 3.458 1.984 -2.861
O14 4.248 1.201 -3.365
O15 3.196 3.094 -3.301
C16 3.034 0.300 -1.120
C17 2.382 -0.090 0.039
H18 -5.533 -1.279 -0.630
H19 -4.839 -2.354 0.714
H20 -3.293 -0.514 -1.182
H21 -1.542 -2.144 -0.398
H22 -1.718 -2.911 1.701
H23 -1.295 0.294 0.170
H24 -2.110 -0.010 1.695
H25 0.196 1.132 2.347
H26 1.478 -0.058 2.660
H27 0.550 2.700 0.622
H28 1.714 3.410 -1.463
H29 3.732 -0.348 -1.625
H30 2.564 -1.072 0.455

Bonds of each atom but hydrogen, with their lengths:
C1: C2 1.330, H18 1.081, H19 1.078
C2: C1 1.330, C3 1.497, H20 1.085
C3: C2 1.497, O4 1.411, C5 1.527, H21 1.097
O4: C3 1.411, H22 0.962
C5: C3 1.527, C6 1.508, H23 1.093, H24 1.094
C6: C5 1.508, O7 1.213, C8 1.519
O7: C6 1.213
C8: C6 1.519, C9 1.509, H25 1.090, H26 1.088
C9: C8 1.509, C10 1.394, C17 1.397
C10: C9 1.394, C11 1.388, H27 1.081
C11: C10 1.388, C12 1.384, H28 1.079
C12: C11 1.384, N13 1.469, C16 1.387
N13: C12 1.469, O14 1.221, O15 1.222
O14: N13 1.221
O15: N13 1.222
C16: C12 1.387, C17 1.386, H29 1.078
C17: C9 1.397, C16 1.386, H30 1.082

Double bonds: C1=C2, C6=O7, N13=O14
Aromatic bonds: C9:C10, C9:C17, C10:C11, C11:C12, C12:C16, C16:C17

C3 [C@H]: H21, O4, C5 anticlockwise seen from C2

SMILES: C=C[C@H](O)CC(=O)Cc1ccc([N+](=O)[O-])cc1

---

Positions:
C1 -0.243 2.761 -1.936
C2 0.593 1.660 -1.351
O3 1.775 1.540 -1.566
C4 -0.114 0.665 -0.449
N5 -1.417 0.855 -0.242
C6 -2.025 -0.028 0.557
C7 -1.348 -1.085 1.141
C8 0.007 -1.181 0.853
C9 0.821 -2.304 1.447
N10 2.115 -2.286 1.083
O11 0.304 -3.125 2.183
N12 0.632 -0.314 0.062
H13 -1.054 2.342 -2.527
H14 -0.708 3.339 -1.139
H15 0.391 3.393 -2.548
H16 -3.083 0.126 0.727
H17 -1.820 -1.807 1.789
H18 2.445 -1.556 0.476
H19 2.732 -2.990 1.442

Bonds of each atom but hydrogen, with their lengths:
C1: C2 1.501, H13 1.087, H14 1.089, H15 1.084
C2: C1 1.501, O3 1.207, C4 1.518
O3: C2 1.207
C4: C2 1.518, N5 1.333, N12 1.333
N5: C4 1.333, C6 1.337
C6: N5 1.337, C7 1.384, H16 1.083
C7: C6 1.384, C8 1.389, H17 1.079
C8: C7 1.389, C9 1.509, N12 1.330
C9: C8 1.509, N10 1.344, O11 1.218
N10: C9 1.344, H18 1.005, H19 1.003
O11: C9 1.218
N12: C4 1.333, C8 1.330

Double bonds: C2=O3, C9=O11
Aromatic bonds: C4:N5, C4:N12, N5:C6, C6:C7, C7:C8, C8:N12

SMILES: CC(=O)c1nccc(C(N)=O)n1

---

Positions:
C1 -3.349 0.520 2.749
C2 -2.162 0.612 2.146
C3 -1.567 1.925 1.738
C4 -1.319 -0.614 1.880
C5 -0.821 -0.681 0.461
N6 0.373 -0.359 0.189
C7 0.774 -0.379 -1.210
C8 2.239 0.024 -1.378
C9 3.134 -0.953 -0.622
C10 2.449 1.438 -0.844
C11 2.572 -0.018 -2.866
O12 -1.687 -1.011 -0.538
C13 -2.948 -1.582 -0.208
H14 -3.760 -0.438 3.040
H15 -3.932 1.402 2.974
H16 -1.396 1.957 0.661
H17 -2.218 2.751 2.015
H18 -0.593 2.067 2.209
H19 -1.872 -1.513 2.153
H20 -0.420 -0.568 2.495
H21 0.620 -1.380 -1.630
H22 0.141 0.301 -1.790
H23 4.184 -0.676 -0.735
H24 2.887 -0.954 0.439
H25 3.008 -1.968 -1.003
H26 1.831 2.154 -1.390
H27 3.492 1.738 -0.957
H28 2.184 1.491 0.211
H29 2.422 -1.021 -3.271
H30 1.940 0.672 -3.428
H31 3.612 0.261 -3.037
H32 -3.544 -0.911 0.407
H33 -3.449 -1.749 -1.157
H34 -2.822 -2.539 0.300

Bonds of each atom but hydrogen, with their lengths:
C1: C2 1.335, H14 1.082, H15 1.081
C2: C1 1.335, C3 1.498, C4 1.511
C3: C2 1.498, H16 1.091, H17 1.088, H18 1.091
C4: C2 1.511, C5 1.505, H19 1.090, H20 1.090
C5: C4 1.505, N6 1.266, O12 1.363
N6: C5 1.266, C7 1.455
C7: N6 1.455, C8 1.529, H21 1.096, H22 1.095
C8: C7 1.529, C9 1.525, C10 1.526, C11 1.525
C9: C8 1.525, H23 1.092, H24 1.089, H25 1.091
C10: C8 1.526, H26 1.092, H27 1.091, H28 1.089
C11: C8 1.525, H29 1.092, H30 1.091, H31 1.090
O12: C5 1.363, C13 1.423
C13: O12 1.423, H32 1.088, H33 1.086, H34 1.091

Double bonds: C1=C2, C5=N6

C5=N6 Z: O12 and C7 on the same side

SMILES: C=C(C)C/C(=N/CC(C)(C)C)OC

---

Positions:
C1 -2.353 0.509 0.468
S2 -1.067 1.514 1.218
O3 -0.481 2.323 0.126
C4 0.122 0.161 1.568
C5 0.488 -0.601 0.346
C6 1.378 -0.145 -0.533
C7 1.698 -0.846 -1.808
F8 1.052 -2.038 -1.895
F9 3.033 -1.108 -1.867
H10 -2.693 -0.244 1.179
H11 -1.962 0.055 -0.439
H12 -3.168 1.185 0.225
H13 0.975 0.693 1.988
H14 -0.326 -0.456 2.346
H15 -0.040 -1.523 0.140
H16 1.903 0.786 -0.371
H17 1.440 -0.264 -2.692

Bonds of each atom but hydrogen, with their lengths:
C1: S2 1.796, H10 1.090, H11 1.087, H12 1.086
S2: C1 1.796, O3 1.480, C4 1.835
O3: S2 1.480
C4: S2 1.835, C5 1.486, H13 1.090, H14 1.089
C5: C4 1.486, C6 1.331, H15 1.082
C6: C5 1.331, C7 1.490, H16 1.081
C7: C6 1.490, F8 1.359, F9 1.362, H17 1.089
F8: C7 1.359
F9: C7 1.362

Double bonds: S2=O3, C5=C6

C5=C6 E: C4 and C7 on opposite sides

SMILES: C[S@](=O)C/C=C/C(F)F

---

Positions:
C1 2.451 0.018 0.752
C2 1.637 -0.089 -0.536
C3 2.272 0.759 -1.638
C4 0.218 0.336 -0.302
C5 -0.856 -0.434 -0.485
C6 -2.266 -0.022 -0.193
B7 -2.779 -0.523 1.228
O8 -4.100 -0.636 1.540
O9 -1.909 -0.829 2.224
H10 2.456 1.047 1.113
H11 2.035 -0.613 1.537
H12 3.485 -0.283 0.583
H13 1.628 -1.133 -0.860
H14 3.306 0.458 -1.811
H15 2.273 1.812 -1.351
H16 1.721 0.664 -2.572
H17 0.078 1.365 0.029
H18 -0.705 -1.458 -0.816
H19 -2.332 1.071 -0.187
H20 -2.938 -0.365 -0.984
H21 -4.674 -0.419 0.807
H22 -1.002 -0.724 1.928

Bonds of each atom but hydrogen, with their lengths:
C1: C2 1.527, H10 1.090, H11 1.090, H12 1.090
C2: C1 1.527, C3 1.529, C4 1.500, H13 1.093
C3: C2 1.529, H14 1.091, H15 1.091, H16 1.089
C4: C2 1.500, C5 1.334, H17 1.090
C5: C4 1.334, C6 1.498, H18 1.087
C6: C5 1.498, B7 1.592, H19 1.095, H20 1.093
B7: C6 1.592, O8 1.362, O9 1.357
O8: B7 1.362, H21 0.956
O9: B7 1.357, H22 0.960

Double bond: C4=C5

C4=C5 E: C2 and C6 on opposite sides

SMILES: CC(C)/C=C/CB(O)O

---

Positions:
O1 1.877 -0.998 -0.580
C2 1.666 -0.418 -1.605
C3 0.395 0.100 -2.124
C4 -0.798 -0.172 -1.583
C5 -1.101 -1.002 -0.372
O6 -2.318 -1.670 -0.688
C7 -1.245 -0.101 0.838
C8 -0.213 -0.002 1.769
C9 -0.345 0.835 2.871
C10 -1.508 1.578 3.049
C11 -2.539 1.483 2.120
C12 -2.408 0.647 1.017
O13 2.667 -0.123 -2.523
C14 3.945 -0.514 -2.231
F15 4.699 -0.122 -3.243
F16 4.050 -1.827 -2.111
F17 4.399 0.053 -1.125
H18 0.463 0.718 -3.006
H19 -1.679 0.252 -2.050
H20 -0.300 -1.718 -0.192
H21 -2.588 -2.165 0.089
H22 0.691 -0.578 1.624
H23 0.455 0.901 3.595
H24 -1.611 2.226 3.907
H25 -3.444 2.057 2.254
H26 -3.212 0.559 0.300

Bonds of each atom but hydrogen, with their lengths:
O1: C2 1.196
C2: O1 1.196, C3 1.467, O13 1.390
C3: C2 1.467, C4 1.338, H18 1.079
C4: C3 1.338, C5 1.499, H19 1.084
C5: C4 1.499, O6 1.424, C7 1.515, H20 1.089
O6: C5 1.424, H21 0.960
C7: C5 1.515, C8 1.393, C12 1.394
C8: C7 1.393, C9 1.390, H22 1.082
C9: C8 1.390, C10 1.392, H23 1.081
C10: C9 1.392, C11 1.391, H24 1.080
C11: C10 1.391, C12 1.390, H25 1.080
C12: C7 1.394, C11 1.390, H26 1.081
O13: C2 1.390, C14 1.368
C14: O13 1.368, F15 1.321, F16 1.323, F17 1.323
F15: C14 1.321
F16: C14 1.323
F17: C14 1.323

Double bonds: O1=C2, C3=C4
Aromatic bonds: C7:C8, C7:C12, C8:C9, C9:C10, C10:C11, C11:C12

C5 [C@H]: H20, O6, C7 anticlockwise seen from C4
C3=C4 Z: C2 and C5 on the same side

SMILES: O=C(/C=C\[C@H](O)c1ccccc1)OC(F)(F)F

---

Positions:
O1 -0.312 -3.543 0.500
C2 0.413 -2.650 0.125
C3 0.338 -1.281 0.760
O4 -0.645 -1.263 1.755
C5 0.045 -0.223 -0.300
O6 1.120 -0.274 -1.216
C7 -0.094 1.145 0.344
C8 -0.374 2.208 -0.677
O9 -0.236 2.080 -1.871
O10 -0.790 3.356 -0.123
H11 1.139 -2.788 -0.686
H12 1.326 -1.059 1.183
H13 -1.005 -2.161 1.784
H14 -0.898 -0.481 -0.795
H15 0.935 0.398 -1.882
H16 -0.883 1.142 1.094
H17 0.836 1.413 0.851
H18 -0.913 3.984 -0.846

Bonds of each atom but hydrogen, with their lengths:
O1: C2 1.210
C2: O1 1.210, C3 1.511, H11 1.097
C3: C2 1.511, O4 1.399, C5 1.526, H12 1.097
O4: C3 1.399, H13 0.968
C5: C3 1.526, O6 1.413, C7 1.518, H14 1.096
O6: C5 1.413, H15 0.964
C7: C5 1.518, C8 1.500, H16 1.089, H17 1.093
C8: C7 1.500, O9 1.209, O10 1.341
O9: C8 1.209
O10: C8 1.341, H18 0.966

Double bonds: O1=C2, C8=O9

C3 [C@H]: H12, O4, C5 anticlockwise seen from C2
C5 [C@H]: H14, O6, C7 anticlockwise seen from C3

SMILES: O=C[C@H](O)[C@H](O)CC(=O)O